## Computed enthalpies of isomers (gas phase, 298.15 K, ±0.009 eV)

### C11H20OS

isomer: enthalpy above the lowest of these (eV)
- CC[C@H]1CSCO[C@@H]2CCCC[C@H]12: 0.000
- CC[C@H]1CSCO[C@H]2CCCC[C@H]12: 0.005
- CC[C@H]1CSCO[C@H]2CCCC[C@@H]12: 0.023
- CC[C@H]1CSCO[C@@H]2CCCC[C@@H]12: 0.028

### C4H5FO2S

- O=C1O[C@H](S)C[C@H]1F: 0.000
- O=C1O[C@H](S)C[C@@H]1F: 0.026